Conformers (calculated, isolated molecules, atoms numbered as in the SMILES, hydrogens last, ±0.004 eV)

**c1cc(SC[C@@H]2CCC[C@@H]3CCCC[C@H]32)c2c(n1)CCC2**

| conformer | shape | relative energy (eV) |
| --- | --- | --- |
| 1 | C2-C3-S4-C5 -9°; C3-S4-C5-C6 -74°; S4-C5-C6-C7 -64°; C5 on C6 equatorial; C11 on C10 equatorial; C14 on C15 equatorial; C9 on C10 equatorial; C6 on C15 equatorial | 0.000 |
| 2 | C2-C3-S4-C5 59°; C3-S4-C5-C6 90°; S4-C5-C6-C7 63°; C5 on C6 equatorial; C11 on C10 equatorial; C14 on C15 equatorial; C9 on C10 equatorial; C6 on C15 equatorial | 0.001 |
| 3 | C2-C3-S4-C5 -6°; C3-S4-C5-C6 -173°; S4-C5-C6-C7 -60°; C5 on C6 equatorial; C11 on C10 equatorial; C14 on C15 equatorial; C9 on C10 equatorial; C6 on C15 equatorial | 0.036 |
| 4 | C2-C3-S4-C5 -13°; C3-S4-C5-C6 -94°; S4-C5-C6-C7 69°; C5 on C6 equatorial; C11 on C10 equatorial; C14 on C15 equatorial; C9 on C10 equatorial; C6 on C15 equatorial | 0.051 |
| 5 | C2-C3-S4-C5 8°; C3-S4-C5-C6 94°; S4-C5-C6-C7 -64°; C5 on C6 equatorial; C11 on C10 equatorial; C14 on C15 equatorial; C9 on C10 equatorial; C6 on C15 equatorial | 0.068 |

**c1cc(SC[C@@H]2CCC[C@H]3CCCC[C@@H]32)c2c(n1)CCC2**

| conformer | shape | relative energy (eV) |
| --- | --- | --- |
| 1 | C2-C3-S4-C5 5°; C3-S4-C5-C6 73°; S4-C5-C6-C7 -147°; C5 on C6 axial; C11 on C10 equatorial; C14 on C15 equatorial; C9 on C10 equatorial; C6 on C15 equatorial | 0.000 |
| 2 | C2-C3-S4-C5 4°; C3-S4-C5-C6 -180°; S4-C5-C6-C7 -136°; C5 on C6 axial; C11 on C10 equatorial; C14 on C15 equatorial; C9 on C10 equatorial; C6 on C15 equatorial | 0.017 |
| 3 | C2-C3-S4-C5 43°; C3-S4-C5-C6 92°; S4-C5-C6-C7 -64°; C5 on C6 axial; C11 on C10 equatorial; C14 on C15 equatorial; C9 on C10 equatorial; C6 on C15 equatorial | 0.019 |
| 4 | C2-C3-S4-C5 37°; C3-S4-C5-C6 95°; S4-C5-C6-C7 -66°; C5 on C6 axial; C11 on C10 equatorial; C14 on C15 equatorial; C9 on C10 equatorial; C6 on C15 equatorial | 0.022 |
| 5 | C2-C3-S4-C5 -126°; C3-S4-C5-C6 57°; S4-C5-C6-C7 -146°; C5 on C6 axial; C11 on C10 equatorial; C14 on C15 equatorial; C9 on C10 equatorial; C6 on C15 equatorial | 0.069 |